Calculated bond lengths and angles of O/N=C\c1ncno1 (gas phase, atoms numbered as in the SMILES, hydrogens last)

bond: length (Å)
- O1-N2: 1.355
- N2=C3: 1.289
- C3-C4: 1.448
- C4:N5: 1.305
- N5:C6: 1.372
- C6:N7: 1.300
- N7:O8: 1.400
- O8:C4: 1.333

angle: value (degrees)
- O1-N2-C3: 118.5
- N2-C3-C4: 125.7
- C3-C4-N5: 127.8
- C3-C4-O8: 118.8
- N5-C4-O8: 113.4
- C4-N5-C6: 101.9
- N5-C6-N7: 114.9
- C6-N7-O8: 103.4
- N7-O8-C4: 106.4